Geometry, calculated (isolated molecules, Å, at the energy minimum):

30
C9H18O2S
H 2.2890 -1.4849 0.4276
H -0.9106 1.8491 0.9353
C 2.3547 -0.4700 0.0374
C -2.2807 1.2999 -0.5240
C -0.4276 -1.4389 0.1965
O -3.0753 -1.2343 -0.2168
H -0.0442 0.2430 -1.0773
H 2.2364 0.6530 2.5064
O -2.0085 1.4242 -1.6958
H -1.4591 -0.7111 -2.4581
H 1.5759 1.9639 -0.9195
H 0.5123 1.0059 2.5639
H 0.3675 -2.0813 -0.1843
C -0.1229 0.0459 -0.0049
H -0.5929 -2.2893 -2.5376
H 2.3092 -0.5150 -1.0527
H 3.3345 -0.0800 0.3143
S -1.9260 -2.1125 -0.5686
H 1.0730 -0.6658 2.4662
H -2.3401 -2.2036 -2.8691
C 1.5917 1.8702 0.1674
H -1.8118 0.4059 1.3402
H 2.5890 2.1372 0.5179
C 1.2621 0.3509 2.1200
H 0.8978 2.6028 0.5769
H -3.2873 1.5451 -0.1545
C 1.2566 0.4391 0.5947
H -0.5608 -1.6693 1.2557
C -1.2781 0.9020 0.5306
C -1.5238 -1.7822 -2.2877

Structure: C[S@](=O)C[C@@H](CC=O)C(C)(C)C

26
C11H11BO3
H 2.1677 -1.1463 1.8661
H -4.4592 -2.8652 0.2454
C -2.7296 -1.7294 -0.3345
O 1.3074 1.2977 -0.1193
C -4.0362 -2.4017 -0.6441
H -3.9004 -3.1848 -1.3912
C -1.8597 -2.2601 0.6197
H -2.9980 -0.1384 -1.7448
H -2.1452 -3.1525 1.1613
C -0.2485 -0.5052 0.2083
C 3.0750 0.7690 1.1303
C 1.0374 0.1159 0.4912
O 4.3240 3.4653 0.0532
O 2.3307 3.7891 -1.1568
C 2.5658 1.7013 0.2754
B 3.0845 3.0381 -0.3038
H -4.7601 -1.6906 -1.0375
C -0.6393 -1.6615 0.8896
H 0.0117 -2.0894 1.6394
H 4.5423 4.3026 -0.3607
H -0.8325 0.9287 -1.2761
H 1.4773 3.3897 -1.3326
C -2.3380 -0.5728 -1.0050
H 4.0433 0.8190 1.5968
C 2.0961 -0.2524 1.2726
C -1.1166 0.0338 -0.7427

Structure: Cc1ccc(-c2ccc(B(O)O)o2)cc1